Enthalpies of isomers, calculated (isolated molecules, 298.15 K)

C10H12F3N3O4 (±0.9 kcal/mol):

| isomer | ΔH relative to the lowest isomer listed (kcal/mol) |
| --- | --- |
| COc1c(OC(F)(F)F)nnc(N)c1[C@H](C=O)CCO | 24.6 |
| NC(=O)C[C@H](O[C@H]1COCc2[nH]ncc21)OC(F)(F)F | 0.0 |
| O=C(Cn1cnnc1OC(F)(F)F)O[C@H]1CCCOC1 | 10.0 |
| O=C(Oc1cnn[nH]1)[C@H]1CC[C@H](OC(F)(F)F)CCO1 | 20.0 |
| C[C@H](CO)Oc1ccnc(C(F)(F)F)c1N(O)C(N)=O | 14.0 |

C10H16O2 (±0.2 kcal/mol):

| isomer | ΔH relative to the lowest isomer listed (kcal/mol) |
| --- | --- |
| C=C[C@H](C=O)C[C@@H](C=C)COC | 0.0 |
| C=C[C@H](C=O)C[C@H](C=C)COC | 0.1 |